Heats of reaction (computed, gas phase, 298.15 K, from a machine-learned potential, ±0.6 kcal/mol)

reaction,heat of reaction (kcal/mol),ΔG (kcal/mol),log10 K
C=CC(OC(C)=N)C(F)F + methane (C) = C=CC(OC=N)C(F)F + ethane (CC),9.1,8.6,-6.3
C=CC(OC(C)=N)C(F)F + water (O) = CC(=N)OC(CCO)C(F)F,-13.6,-1.1,0.8
C=CC(OC(C)=N)C(F)F + hydrogen bromide (Br) = CC(=N)OC(CCBr)C(F)F,-19.4,-8.0,5.9
C=CC(OC(C)=N)C(F)F + water (O) = CC(=N)OC(C(C)O)C(F)F,-13.7,-1.6,1.2